Computed vibrations of C=C(CC)CN(CNC[C@@H]1CC[C@@H]2CCOC[C@@H]2S1)c1cnco1, C18H29N3O2S (isolated molecules, harmonic)

Frequencies (harmonic, cm-1): 13, 18, 29, 41, 53, 61, 70, 74, 87, 101, 108, 169, 178, 188, 196, 220, 227, 231, 266, 278, 296, 312, 324, 358, 379, 390, 394, 412, 429, 448, 478, 494, 524, 536, 577, 616, 644, 650, 665, 676, 702, 734, 770, 775, 786, 794, 796, 806, 820, 846, 876, 905, 919, 923, 937, 947, 963, 965, 976, 984, 987, 1009, 1028, 1030, 1046, 1056, 1070, 1092, 1100, 1102, 1107, 1120, 1120, 1132, 1149, 1153, 1164, 1172, 1180, 1190, 1229, 1233, 1238, 1257, 1267, 1270, 1276, 1283, 1295, 1310, 1319, 1324, 1328, 1343, 1354, 1360, 1364, 1373, 1379, 1380, 1381, 1397, 1400, 1410, 1410, 1415, 1425, 1430, 1456, 1479, 1480, 1484, 1489, 1494, 1497, 1503, 1509, 1513, 1514, 1514, 1517, 1569, 1647, 1700, 2981, 2985, 2990, 3002, 3021, 3025, 3035, 3037, 3043, 3044, 3048, 3052, 3059, 3062, 3074, 3076, 3080, 3083, 3094, 3104, 3111, 3117, 3136, 3137, 3137, 3225, 3288, 3296, 3515
Zero-point energy: 290.4 kcal/mol
Entropy at 298.15 K (vibrations below 60 cm^-1 counted as 60): 685.9 J/(mol K)
Rotational constants (GHz): 0.443, 0.099, 0.092